Relaxed molecules: computed positions (Å); atoms in no particular order

Positions:
H1 -3.309 -0.581 -1.307
H2 -1.015 0.354 -2.196
H3 2.133 -2.630 -1.600
O4 1.782 0.322 -0.025
C5 -0.302 1.634 1.506
C6 -1.791 1.769 1.341
H7 1.542 -0.194 -2.009
C8 1.421 -0.646 -1.018
C9 -2.344 -0.921 -0.966
H10 -0.063 0.577 1.615
C11 2.332 -1.830 -0.897
C12 -2.175 -1.880 -0.008
C13 0.444 2.238 0.364
C14 -1.105 -0.424 -1.454
H15 -0.042 2.110 2.456
H16 -3.391 1.273 2.157
C17 -0.024 -1.017 -0.861
H18 3.507 -1.148 0.706
C19 1.366 1.590 -0.341
H20 3.919 -2.829 0.040
H21 0.208 3.252 0.076
S22 -0.520 -2.184 0.304
H23 -2.932 -2.432 0.522
H24 1.859 2.035 -1.199
O25 -2.360 2.362 0.462
O26 -2.451 1.139 2.335
C27 3.307 -1.940 0.000

Bonds of each atom but hydrogen, with their lengths:
O4: C8 1.433, C19 1.371
C5: C6 1.504, H10 1.089, C13 1.492, H15 1.094
C6: C5 1.504, O25 1.203, O26 1.349
C8: O4 1.433, H7 1.096, C11 1.499, C17 1.500
C9: H1 1.078, C12 1.366, C14 1.421
C11: H3 1.083, C8 1.499, C27 1.329
C12: C9 1.366, S22 1.711, H23 1.076
C13: C5 1.492, C19 1.329, H21 1.080
C14: H2 1.079, C9 1.421, C17 1.368
C17: C8 1.500, C14 1.368, S22 1.722
C19: O4 1.371, C13 1.329, H24 1.085
S22: C12 1.711, C17 1.722
O25: C6 1.203
O26: C6 1.349, H16 0.966
C27: C11 1.329, H18 1.080, H20 1.080

Double bonds: C6=O25, C11=C27, C13=C19
Aromatic bonds: C9:C12, C9:C14, C12:S22, C14:C17, C17:S22

C8 [C@H]: H7, O4, C17 anticlockwise seen from C11
C19=C13 Z: O4 and C5 on the same side

SMILES: C=C[C@H](O/C=C\CC(=O)O)c1cccs1

Atoms in the order of the SMILES: C27, C11, C8, O4, C19, C13, C5, C6, O25, O26, C17, C14, C9, C12, S22


Positions:
H1 2.463 1.925 0.270
C2 0.167 -0.925 0.870
N3 -3.862 -1.684 1.915
C4 -1.757 -0.469 2.268
C5 2.112 1.541 -0.676
O6 1.196 -0.323 -1.840
C7 -2.466 -1.420 1.553
O8 -4.465 -2.532 1.274
C9 -0.577 -1.878 0.172
H10 0.133 0.514 2.461
N11 1.060 2.196 -2.790
C12 1.658 0.279 -0.717
H13 1.068 0.391 -2.502
C14 -1.898 -2.133 0.507
C15 2.197 2.431 -1.884
O16 -4.342 -1.038 2.836
H17 2.271 3.473 -1.566
H18 -2.487 -2.865 -0.021
H19 1.188 2.692 -3.661
H20 -2.238 0.061 3.075
H21 2.120 -0.162 1.307
C22 -0.436 -0.227 1.915
H23 2.103 -1.557 0.226
H24 -0.117 -2.412 -0.647
C25 1.592 -0.625 0.477
H26 3.104 2.209 -2.451
H27 0.207 2.541 -2.368

Bonds of each atom but hydrogen, with their lengths:
C2: C9 1.396, C22 1.394, C25 1.508
N3: C7 1.466, O8 1.222, O16 1.223
C4: C7 1.385, H20 1.079, C22 1.389
C5: H1 1.080, C12 1.342, C15 1.503
O6: C12 1.355, H13 0.982
C7: N3 1.466, C4 1.385, C14 1.387
O8: N3 1.222
C9: C2 1.396, C14 1.386, H24 1.081
N11: C15 1.473, H19 1.010, H27 1.012
C12: C5 1.342, O6 1.355, C25 1.499
C14: C7 1.387, C9 1.386, H18 1.078
C15: C5 1.503, N11 1.473, H17 1.092, H26 1.092
O16: N3 1.223
C22: C2 1.394, C4 1.389, H10 1.082
C25: C2 1.508, C12 1.499, H21 1.087, H23 1.092

Double bonds: N3=O16, C5=C12
Aromatic bonds: C2:C9, C2:C22, C4:C7, C4:C22, C7:C14, C9:C14

C5=C12 Z: C15 and O6 on the same side

SMILES: NC/C=C(\O)Cc1ccc([N+](=O)[O-])cc1

Atoms in the order of the SMILES: N11, C15, C5, C12, O6, C25, C2, C9, C14, C7, N3, O16, O8, C4, C22